Calculated positions (Å) and forces (eV/Å, ±0.009), a distorted molecule. Atoms in the order of the SMILES, hydrogens last

## CN(C)CCO[N+](=O)[O-]

Energy above the relaxed shape: 0.417 eV

{"atoms": ["C", "N", "C", "C", "C", "O", "N", "O", "O", "H", "H", "H", "H", "H", "H", "H", "H", "H", "H"],
 "positions": [[0.038, -1.142, -1.228], [-0.049, 0.196, -0.627], [0.11, 1.163, -1.76], [0.95, 0.424, 0.351], [0.561, -0.192, 1.665], [-0.619, 0.453, 2.177], [-1.808, -0.145, 1.824], [-1.806, -1.318, 1.338], [-2.769, 0.516, 1.958], [-0.115, -1.885, -0.433], [-0.72, -1.321, -1.958], [1.045, -1.322, -1.705], [-0.684, 0.978, -2.536], [1.123, 1.097, -2.242], [-0.013, 2.229, -1.37], [1.025, 1.511, 0.503], [1.963, 0.035, 0.037], [1.296, 0.018, 2.388], [0.422, -1.3, 1.627]],
 "forces": [[1.187, -0.371, 1.196], [-0.589, 0.346, -2.856], [-0.449, 0.879, 0.431], [0.873, 0.133, 0.195], [-0.486, -1.332, -0.423], [0.058, -0.095, 0.193], [0.053, -3.699, -2.362], [0.687, 2.386, 1.415], [-0.849, 1.317, 0.729], [0.152, 0.116, -0.298], [-0.541, 0.236, -0.452], [-0.709, 0.175, 0.353], [0.84, 0.136, 0.843], [-0.678, -0.091, 0.307], [0.109, -1.413, -0.497], [0.13, -0.297, -0.013], [-0.577, 0.288, 0.303], [0.854, 0.283, 0.983], [-0.067, 1.005, -0.045]]}